Reaction energies (calculated, gas phase, 298.15 K, machine-learned potential, ±0.03 eV)

reaction	type	reaction enthalpy (eV)	Gibbs energy of reaction (eV)	log10 K
NCc1nc(C2CC2)c[nH]1 + chlorine (ClCl) -> NC(Cl)c1nc(C2CC2)c[nH]1 + hydrogen chloride (Cl)	chlorination of a saturated carbon	-1.342	-1.316	22.2
C=CC1CC(C(=O)OC)CO1 + water (O) -> COC(=O)C1COC(C(C)O)C1	addition of water to the C=C bond	-0.624	-0.118	2.0
C=C(C)CN=C(CC(=C)C)OC + bromine (BrBr) -> C=C(C)CC(=NCC(C)(Br)CBr)OC	addition of bromine to the C=C bond	-1.370	-0.823	13.9
Oc1cc(C2CC2)on1 + hydrogen ([H][H]) -> CCCc1cc(O)no1	opening of the three-membered ring with hydrogen	-1.581	-1.252	21.2
NS(=O)(=O)c1ccc(NCBr)c(C=NO)c1 + ammonia (N) -> NCNc1ccc(S(N)(=O)=O)cc1C=NO + hydrogen bromide (Br)	exchange of bromine for amino	0.175	0.183	-3.1
ClCCc1ccco1 + nitric acid (O[N+](=O)[O-]) -> O=[N+]([O-])c1ccoc1CCCl + water (O)	nitration of the aromatic ring with nitric acid	-1.211	-1.133	19.2
S=C(CC1CO1)OCC1CC1 + hydrogen ([H][H]) -> CCCCOC(=S)CC1CO1	opening of the three-membered ring with hydrogen	-1.576	-1.228	20.8
N#Cc1ccc(C=CC=N)cc1 + nitric acid (O[N+](=O)[O-]) -> N#Cc1ccc(C=CC=N)c([N+](=O)[O-])c1 + water (O)	nitration of the aromatic ring with nitric acid	-1.088	-1.014	17.1
CC(=O)OC(O)C(=O)Cc1ccc(F)cc1 + chlorine (ClCl) -> CC(=O)OC(O)(Cl)C(=O)Cc1ccc(F)cc1 + hydrogen chloride (Cl)	chlorination of a saturated carbon	-1.297	-1.246	21.1
C#CC1CCCCC1=O + chlorine (ClCl) -> C#CC1(Cl)CCCCC1=O + hydrogen chloride (Cl)	chlorination of a saturated carbon	-1.127	-1.098	18.6
CC(C)CC(=O)CC(=O)N=[N+]=[N-] + chlorine (ClCl) -> CC(C)(Cl)CC(=O)CC(=O)N=[N+]=[N-] + hydrogen chloride (Cl)	chlorination of a saturated carbon	-1.400	-1.344	22.7
SC1CCCC(C2CC2)O1 + chlorine (ClCl) -> SC1OC(C2CC2)CCC1Cl + hydrogen chloride (Cl)	chlorination of a saturated carbon	-1.292	-1.268	21.4